Heats of reaction, calculated (isolated molecules, 298.15 K, ±0.5 to 1.1 kcal/mol):

reaction	heat of reaction (kcal/mol)	Gibbs energy of reaction (kcal/mol)
allylacetylene, C#CCC=C + chlorine, ClCl -> C#CC(Cl)C=C + hydrogen chloride, Cl	-25.6	-25.2
COCC(O)C(=O)CC#N + methane, C -> hydrogen cyanide, C#N + CCC(=O)C(O)COC	6.1	4.7
C=CCC1C(=O)NC(=O)C1CC(=O)O + 1,3-butadiene, C=CC=C -> O=C(O)CC1C(=O)NC(=O)C1CC1CC=CCC1	-38.2	-23.0
CC(C)(C)C(O)C(=O)OCC(=O)O + methylamine, CN -> CNC(=O)COC(=O)C(O)C(C)(C)C + water, O	-7.2	-6.4
O=C(Nc1ccc2cccnc2c1)c1cnc[nH]1 + chlorine, ClCl -> O=C(Nc1ccc2c(Cl)ccnc2c1)c1cnc[nH]1 + hydrogen chloride, Cl	-29.3	-28.7
O=C(Cn1nnnc1N=CC1CCNCS1)c1ccnnc1 + methane, C -> C=Nc1nnnn1CC(=O)c1ccnnc1 + CC1CCNCS1	8.1	4.9
COC(=O)c1cccc(OCNC(C)=O)c1 + water, O -> CC(=O)NCOc1cccc(C(=O)O)c1 + methanol, CO	4.9	3.7
CP(C)C1CCNO1 + chlorine, ClCl -> CP(C)C1ONCC1Cl + hydrogen chloride, Cl	-29.8	-28.8
CS(=O)(=O)CC=Cc1cccc(N)c1 + chlorine, ClCl -> CS(=O)(=O)CC=Cc1cc(N)ccc1Cl + hydrogen chloride, Cl	-28.6	-27.9
C=Cc1ccncc1CO + hydrogen, [H][H] -> CCc1ccncc1CO	-28.9	-20.3
C=C(C)CBCC + hydrogen chloride, Cl -> CCBCC(C)CCl	-12.7	-2.5
COCC=C(c1ccc(Cl)cc1)C1CC1 + methane, C -> CC=C(c1ccc(Cl)cc1)C1CC1 + dimethyl ether, COC	5.1	3.2